Tautomers, calculated (isolated molecules, 298.15 K, from a machine-learned potential, ±2 kJ/mol)

tautomer A: tautomer B; ΔH (A to B) (kJ/mol); ΔG (A to B) (kJ/mol); B at equilibrium (%)
- COC(=O)CC(N)(C#N)c1ccc(N)cc1: COC(O)=CC(N)(C#N)c1ccc(N)cc1; 99.6; 101.8; <1
- COC(=O)CC(N)C#N: COC(O)=CC(N)C#N; 98.5; 98.5; <1
- COC(N)(C#N)CC(=O)O: COC(N)(C#N)C=C(O)O; 94.0; 94.5; <1
- CS(=O)(=O)CC(N)(C#N)CC(=O)O: CS(=O)(=O)CC(N)(C#N)C=C(O)O; 88.7; 89.9; <1
- CSC(N)(C#N)C[N+](=O)[O-]: CSC(N)(C#N)C=[N+]([O-])O; 53.0; 51.2; <1
- N#CC(N)(CC(=O)O)C1CCC1: N#CC(N)(C=C(O)O)C1CCC1; 81.1; 80.3; <1
- N#CC(N)(CCC(=O)O)c1ccc(Cl)cc1: N#CC(N)(CC=C(O)O)c1ccc(Cl)cc1; 92.1; 93.3; <1